# Computed electron affinities of radicals (isolated molecules, 298.15 K, from a machine-learned potential, ±2 kJ/mol)

radical: anion; electron affinity (kJ/mol)
- COCC1=C(S(C)(=O)=O)[N]N=N1: COCc1nn[n-]c1S(C)(=O)=O; 426
- [CH2]S(=O)(=O)c1[nH]nnc1COC: [CH2-]S(=O)(=O)c1[nH]nnc1COC; 287
- C=CS(=O)(=O)[CH]Cc1cccs1: C=CS(=O)(=O)[CH-]Cc1cccs1; 224